Conformers, calculated (gas phase, atoms numbered as in the SMILES, hydrogens last, machine-learned potential, ±0.4 kJ/mol)

**O=C1OC[C@H]([C@@H]2CO2)[C@H]1Br**

{"conformer": "1", "shape": "C4-C5-C6-C7 -89°", "relative_energy_kj_per_mol": 0.00}
{"conformer": "2", "shape": "C4-C5-C6-C7 147°", "relative_energy_kj_per_mol": 0.74}
{"conformer": "3", "shape": "C4-C5-C6-C7 22°", "relative_energy_kj_per_mol": 1.33}
{"conformer": "4", "shape": "C4-C5-C6-C7 146°", "relative_energy_kj_per_mol": 2.15}
{"conformer": "5", "shape": "C4-C5-C6-C7 43°", "relative_energy_kj_per_mol": 6.87}

**O=C1OC[C@H]([C@@H]2CO2)[C@@H]1Br**

{"conformer": "1", "shape": "C4-C5-C6-C7 147°", "relative_energy_kj_per_mol": 0.00}
{"conformer": "2", "shape": "C4-C5-C6-C7 143°", "relative_energy_kj_per_mol": 3.08}
{"conformer": "3", "shape": "C4-C5-C6-C7 42°", "relative_energy_kj_per_mol": 6.36}
{"conformer": "4", "shape": "C4-C5-C6-C7 43°", "relative_energy_kj_per_mol": 13.01}

**O=C1OC[C@H]([C@H]2CO2)[C@H]1[C@@H]1CO1**

{"conformer": "1", "shape": "C4-C5-C6-C7 -25°; C5-C9-C10-C11 141°", "relative_energy_kj_per_mol": 0.00}
{"conformer": "2", "shape": "C4-C5-C6-C7 104°; C5-C9-C10-C11 140°", "relative_energy_kj_per_mol": 1.94}
{"conformer": "3", "shape": "C4-C5-C6-C7 -141°; C5-C9-C10-C11 44°", "relative_energy_kj_per_mol": 2.28}
{"conformer": "4", "shape": "C4-C5-C6-C7 100°; C5-C9-C10-C11 137°", "relative_energy_kj_per_mol": 4.65}
{"conformer": "5", "shape": "C4-C5-C6-C7 -156°; C5-C9-C10-C11 138°", "relative_energy_kj_per_mol": 7.65}

**O=C1OC[C@H]([C@@H]2CO2)[C@@H]1[C@H]1CO1**

{"conformer": "1", "shape": "C4-C5-C6-C7 149°; C5-C9-C10-C11 -137°", "relative_energy_kj_per_mol": 0.00}
{"conformer": "2", "shape": "C4-C5-C6-C7 26°; C5-C9-C10-C11 -149°", "relative_energy_kj_per_mol": 4.90}
{"conformer": "3", "shape": "C4-C5-C6-C7 146°; C5-C9-C10-C11 78°", "relative_energy_kj_per_mol": 8.78}
{"conformer": "4", "shape": "C4-C5-C6-C7 -71°; C5-C9-C10-C11 -137°", "relative_energy_kj_per_mol": 9.61}
{"conformer": "5", "shape": "C4-C5-C6-C7 143°; C5-C9-C10-C11 -42°", "relative_energy_kj_per_mol": 10.95}

**O=C1OC[C@H]([C@H]2CO2)[C@@H]1CF**

{"conformer": "1", "shape": "C4-C5-C6-C7 -27°; C5-C9-C10-F11 61°", "relative_energy_kj_per_mol": 0.00}
{"conformer": "2", "shape": "C4-C5-C6-C7 103°; C5-C9-C10-F11 -56°", "relative_energy_kj_per_mol": 1.79}
{"conformer": "3", "shape": "C4-C5-C6-C7 -25°; C5-C9-C10-F11 -59°", "relative_energy_kj_per_mol": 5.53}
{"conformer": "4", "shape": "C4-C5-C6-C7 98°; C5-C9-C10-F11 74°", "relative_energy_kj_per_mol": 6.83}
{"conformer": "5", "shape": "C4-C5-C6-C7 -32°; C5-C9-C10-F11 -57°", "relative_energy_kj_per_mol": 8.78}

**O=C1OC[C@H]([C@H]2CO2)[C@@H]1F**

{"conformer": "1", "shape": "C4-C5-C6-C7 -23°", "relative_energy_kj_per_mol": 0.00}
{"conformer": "2", "shape": "C4-C5-C6-C7 91°", "relative_energy_kj_per_mol": 3.38}
{"conformer": "3", "shape": "C4-C5-C6-C7 -39°", "relative_energy_kj_per_mol": 6.26}
{"conformer": "4", "shape": "C4-C5-C6-C7 90°", "relative_energy_kj_per_mol": 9.10}
{"conformer": "5", "shape": "C4-C5-C6-C7 -126°", "relative_energy_kj_per_mol": 13.29}